Conformers of CC(=O)NCC(=O)[C@H](O)C(N)=O (calculated, isolated molecules, atoms numbered as in the SMILES, hydrogens last, machine-learned potential, ±0.1 kcal/mol):

| conformer | shape | relative energy (kcal/mol) |
| --- | --- | --- |
| 1 | C1-C2-N4-C5 -176°; C2-N4-C5-C6 70°; N4-C5-C6-O7 -156°; C5-C6-C8-O9 -176°; C6-C8-O9-H20 -2°; hydrogen bond N4-H···O12 2.15 Å; hydrogen bond O9-H···O7 1.94 Å | 0.00 |
| 2 | C1-C2-N4-C5 173°; C2-N4-C5-C6 -61°; N4-C5-C6-O7 -31°; C5-C6-C8-O9 -177°; C6-C8-O9-H20 1°; hydrogen bond O9-H···O7 1.96 Å | 1.80 |
| 3 | C1-C2-N4-C5 178°; C2-N4-C5-C6 -169°; N4-C5-C6-O7 -1°; C5-C6-C8-O9 6°; C6-C8-O9-H20 -127°; hydrogen bond O9-H···O12 1.94 Å; hydrogen bond N11-H···O7 2.15 Å | 1.99 |
| 4 | C1-C2-N4-C5 174°; C2-N4-C5-C6 -63°; N4-C5-C6-O7 -16°; C5-C6-C8-O9 21°; C6-C8-O9-H20 -126°; hydrogen bond O9-H···O12 1.93 Å; hydrogen bond N11-H···O7 2.26 Å | 2.04 |
| 5 | C1-C2-N4-C5 179°; C2-N4-C5-C6 -93°; N4-C5-C6-O7 -137°; C5-C6-C8-O9 55°; C6-C8-O9-H20 -60°; hydrogen bond O9-H···O3 1.79 Å | 3.15 |